# Calculated deprotonation enthalpies (isolated molecules, 298.15 K, from a machine-learned potential, ±0.6 kcal/mol)

## COc1ccc(-c2cccnc2CC(=O)O)cc1

ion formed	atom	deprotonation enthalpy (kcal/mol)
COc1ccc(-c2cccnc2CC(=O)[O-])cc1	O	340.1
COc1ccc(-c2cccnc2[CH-]C(=O)O)cc1	C	342.7

## COc1ccc(-c2cccnc2O)cc1

ion formed	atom	deprotonation enthalpy (kcal/mol)
COc1ccc(-c2cccnc2[O-])cc1	O	343.3